Conformers, calculated (isolated molecules, atoms numbered as in the SMILES, hydrogens last, machine-learned potential, ±0.004 eV):

N#CCC(=N)OCCF

conformer	shape	relative energy (eV)
1	C2-C3-C4-N5 -1°; C3-C4-O6-C7 179°; C4-O6-C7-C8 -80°; O6-C7-C8-F9 -65°	0.000
2	C2-C3-C4-N5 -1°; C3-C4-O6-C7 178°; C4-O6-C7-C8 -179°; O6-C7-C8-F9 69°	0.005
3	C2-C3-C4-N5 -116°; C3-C4-O6-C7 -179°; C4-O6-C7-C8 -178°; O6-C7-C8-F9 70°	0.086
4	C2-C3-C4-N5 115°; C3-C4-O6-C7 178°; C4-O6-C7-C8 81°; O6-C7-C8-F9 66°	0.094

CP(C)[C@@H]1CC[C@H](NCCO)c2snnc21

conformer	shape	relative energy (eV)
1	C1-P2-C4-C5 -72°; C6-C7-N8-C9 -54°; C7-N8-C9-C10 -165°; N8-C9-C10-O11 58°; C9-C10-O11-H34 -43°; hydrogen bond O11-H···N8 2.28 Å	0.000
2	C1-P2-C4-C5 100°; C6-C7-N8-C9 69°; C7-N8-C9-C10 84°; N8-C9-C10-O11 56°; C9-C10-O11-H34 -41°; hydrogen bond O11-H···N8 2.26 Å	0.018
3	C1-P2-C4-C5 -68°; C6-C7-N8-C9 160°; C7-N8-C9-C10 -83°; N8-C9-C10-O11 -55°; C9-C10-O11-H34 39°; hydrogen bond O11-H···N8 2.22 Å	0.023
4	C1-P2-C4-C5 -73°; C6-C7-N8-C9 -58°; C7-N8-C9-C10 175°; N8-C9-C10-O11 -62°; C9-C10-O11-H34 -73°	0.050
5	C1-P2-C4-C5 -169°; C6-C7-N8-C9 84°; C7-N8-C9-C10 -168°; N8-C9-C10-O11 59°; C9-C10-O11-H34 -44°; hydrogen bond O11-H···N8 2.30 Å	0.053

C#Cn1nc(C#C[P@@](C)[C@@H](NN)C(F)(F)F)c(N(C)C)n1

conformer	shape	relative energy (eV)
1	C7-P8-C10-N11 -42°; P8-C10-N11-N12 -160°; C10-N11-N12-H28 -87°; P8-C10-C13-F14 -179°; C5-C17-N18-C19 -43°	0.000
2	C7-P8-C10-N11 -43°; P8-C10-N11-N12 -165°; C10-N11-N12-H28 85°; P8-C10-C13-F14 57°; C5-C17-N18-C19 179°	0.031
3	C7-P8-C10-N11 76°; P8-C10-N11-N12 -161°; C10-N11-N12-H28 -86°; P8-C10-C13-F14 74°; C5-C17-N18-C19 35°	0.065
4	C7-P8-C10-N11 74°; P8-C10-N11-N12 -159°; C10-N11-N12-H28 -88°; P8-C10-C13-F14 72°; C5-C17-N18-C19 -40°	0.071
5	C7-P8-C10-N11 166°; P8-C10-N11-N12 -75°; C10-N11-N12-H28 81°; P8-C10-C13-F14 54°; C5-C17-N18-C19 -41°	0.111

C#Cn1nc(C#C[P@@](C)[C@H](NN)C(F)(F)F)c(N(C)C)n1

conformer	shape	relative energy (eV)
1	C7-P8-C10-N11 -179°; P8-C10-N11-N12 157°; C10-N11-N12-H28 -154°; P8-C10-C13-F14 -76°; C5-C17-N18-C19 179°	0.000
2	C7-P8-C10-N11 -174°; P8-C10-N11-N12 155°; C10-N11-N12-H28 -154°; P8-C10-C13-F14 52°; C5-C17-N18-C19 -180°	0.015
3	C7-P8-C10-N11 -56°; P8-C10-N11-N12 144°; C10-N11-N12-H28 -99°; P8-C10-C13-F14 -63°; C5-C17-N18-C19 44°	0.022
4	C7-P8-C10-N11 -168°; P8-C10-N11-N12 160°; C10-N11-N12-H28 35°; P8-C10-C13-F14 59°; C5-C17-N18-C19 -180°	0.024
5	C7-P8-C10-N11 53°; P8-C10-N11-N12 154°; C10-N11-N12-H28 -153°; P8-C10-C13-F14 54°; C5-C17-N18-C19 179°	0.030

CN[C@@H](c1cccnn1)c1nc(C(=O)OC)n[nH]1

conformer	shape	relative energy (eV)
1	C1-N2-C3-C4 91°; N2-C3-C4-C5 3°; N2-C3-C10-N11 17°; N11-C12-C13-O14 3°; C12-C13-O15-C16 -180°; hydrogen bond N2-H···N11 2.21 Å; hydrogen bond N18-H···N9 2.24 Å	0.000
2	C1-N2-C3-C4 91°; N2-C3-C4-C5 3°; N2-C3-C10-N11 16°; N11-C12-C13-O14 -176°; C12-C13-O15-C16 -180°; hydrogen bond N2-H···N11 2.21 Å; hydrogen bond N18-H···N9 2.24 Å	0.017
3	C1-N2-C3-C4 153°; N2-C3-C4-C5 -2°; N2-C3-C10-N11 3°; N11-C12-C13-O14 -1°; C12-C13-O15-C16 -180°; hydrogen bond N18-H···N9 2.27 Å	0.020
4	C1-N2-C3-C4 149°; N2-C3-C4-C5 165°; N2-C3-C10-N11 162°; N11-C12-C13-O14 178°; C12-C13-O15-C16 -180°; hydrogen bond N2-H···N9 2.10 Å	0.020
5	C1-N2-C3-C4 -71°; N2-C3-C4-C5 -38°; N2-C3-C10-N11 42°; N11-C12-C13-O14 -178°; C12-C13-O15-C16 180°; hydrogen bond N18-H···N9 2.08 Å	0.031

NCBCc1ccc(F)cc1

conformer	shape	relative energy (eV)
1	H12-N1-C2-B3 -175°; N1-C2-B3-C4 -5°; C2-B3-C4-C5 -94°; B3-C4-C5-C6 80°	0.000
2	H12-N1-C2-B3 176°; N1-C2-B3-C4 -3°; C2-B3-C4-C5 88°; B3-C4-C5-C6 71°	0.032
3	H12-N1-C2-B3 168°; N1-C2-B3-C4 -178°; C2-B3-C4-C5 100°; B3-C4-C5-C6 87°	0.078
4	H12-N1-C2-B3 176°; N1-C2-B3-C4 -3°; C2-B3-C4-C5 175°; B3-C4-C5-C6 92°	0.081